Geometry (computed, isolated molecules, Å, at the energy minimum)

C=C(C)/C=C/N(C)CCOC, C9H17NO:

28
C=C(C)/C=C/N(C)CCOC C9H17NO
C -0.9626 -2.1996 0.0486
H -1.0184 -1.5014 0.8938
H 2.9875 1.2489 1.7966
C 1.3736 2.4164 0.9871
H 0.6681 4.2095 0.1131
H 0.5284 0.6651 -2.6877
C 1.0136 0.2156 -0.0796
O -2.0275 -1.9659 -0.8440
C 1.1920 3.7467 0.9384
H -0.2693 -0.8993 -2.9266
H -3.3668 -1.3602 0.6154
H 1.1572 -2.3572 -0.0415
C 0.8633 1.5575 -0.0720
H -1.0418 0.3347 -1.9254
C 0.3485 -2.0116 -0.6891
H 1.5062 -0.2761 0.7510
H -3.4170 -3.0894 0.2043
H 1.4669 1.0701 2.6612
N 0.6387 -0.6485 -1.0822
H -1.0196 -3.2212 0.4475
C -0.0809 -0.1031 -2.2115
C 2.1030 1.7875 2.1399
C -3.2759 -2.0827 -0.2010
H -4.0442 -1.8844 -0.9425
H 1.5638 4.3920 1.7213
H 0.3467 -2.6379 -1.5816
H 0.3485 2.0493 -0.8868
H 2.4179 2.5453 2.8533

Rotational constants (GHz): 1.843, 0.466, 0.455

C=C(C)/C=C\N(C)CCOC, C9H17NO:

28
C=C(C)/C=C\N(C)CCOC C9H17NO
H 1.9252 -2.3866 -0.2326
H 1.5637 -2.3524 2.1677
C 0.9275 -2.1109 0.1217
C -0.1948 -0.8051 3.3444
H -0.6140 1.2335 0.7136
C 1.0538 -1.6052 1.5451
H -1.5909 -0.5801 -0.1310
H 1.6671 1.6885 -2.0585
C 1.1789 -0.1272 -1.2145
H 0.3051 -3.0063 0.1130
C -0.3393 1.9175 -1.2692
H 0.2824 -1.4964 4.0458
H 2.2076 -0.4531 -1.3454
C -0.9726 1.8645 -0.0882
C 0.8783 1.1480 -1.5473
H -1.8539 2.4637 0.0975
H -1.6449 3.4478 -2.0383
H -1.3111 -0.6006 -1.8756
H -1.4411 -2.1276 -0.9805
O -0.2382 -1.3482 2.0452
C -1.0744 -1.1020 -0.9388
H -1.0781 2.2874 -3.2512
H 1.6516 -0.6844 1.5573
H -1.2196 -0.6284 3.6574
H 0.3547 0.1412 3.3571
H 0.0136 3.5200 -2.6486
C -0.7958 2.8473 -2.3583
N 0.3593 -1.1449 -0.7878

Rotational constants (GHz): 1.691, 0.643, 0.548

C=CCNS(=O)(=O)c1cccc(O)c1, C9H11NO3S:

25
C=CCNS(=O)(=O)c1cccc(O)c1 C9H11NO3S
C -1.8058 -0.1712 -1.0085
C 1.0120 0.9676 0.1402
O 1.0659 2.0148 -2.2240
C 2.9000 -0.2433 0.9646
C 2.3557 -0.2104 2.2447
C -2.6838 -1.0183 -1.8721
C 1.1360 0.4214 2.4653
H -2.3771 0.6414 -0.5610
O -0.7980 2.6162 -0.6722
H -1.3751 -0.7747 -0.2034
H -3.4942 -2.9105 -2.3212
H -0.1973 -0.1947 -2.3597
C 2.2338 0.3441 -0.1019
C -2.8464 -2.3261 -1.6848
H 1.1312 0.0720 4.3394
H -3.1898 -0.5096 -2.6835
H -2.3383 -2.8423 -0.8807
S 0.1205 1.6709 -1.2146
O 0.5593 0.4948 3.6952
H 2.6542 0.3484 -1.0964
H 2.8836 -0.6670 3.0724
H 3.8543 -0.7239 0.8049
C 0.4529 1.0173 1.4096
N -0.7723 0.4531 -1.8376
H -0.4815 1.5300 1.5852

Rotational constants (GHz): 0.803, 0.427, 0.354

CCc1cccc(OCC(C)(C)C)c1, C13H20O:

34
CCc1cccc(OCC(C)(C)C)c1 C13H20O
C 1.4142 -2.9321 1.2940
H -1.7880 -4.0604 3.8958
H 1.4330 3.9697 -1.5217
C 0.6411 1.4301 -1.0485
C 0.7222 3.5701 -2.2467
C 0.0328 -2.7146 1.2809
H -1.8661 1.2839 -2.1975
H -1.6524 2.5152 0.0287
C 2.2687 -2.0046 0.7211
H -0.4968 -4.6950 1.8593
H 1.8113 -3.8295 1.7499
H -0.6534 1.5322 -3.4575
H -1.7871 2.8260 -3.0587
C 0.4019 -0.6267 0.1108
C -0.4599 -1.5613 0.6876
H -0.3034 3.6253 0.2900
H 3.3360 -2.1781 0.7292
H -1.8621 -3.6806 1.4300
C -0.9020 -3.6860 1.9477
H -1.5385 -2.3502 3.5290
H -1.5241 -1.3653 0.6576
O -0.1977 0.4617 -0.4419
H 2.4610 -0.1379 -0.3181
H 1.2129 0.9670 -1.8601
H 1.3464 1.8246 -0.3089
C -1.1911 2.0144 -2.6395
H -1.5880 4.0515 -0.8440
C -1.1135 -3.3477 3.4225
H 1.2852 3.1159 -3.0635
H 0.1535 4.4058 -2.6546
C -0.9881 3.2257 -0.4600
C -0.2189 2.5592 -1.5970
H -0.1656 -3.3642 3.9592
C 1.7765 -0.8441 0.1245

Rotational constants (GHz): 1.523, 0.295, 0.268

c1cncc(SCNC[C@@]23CCCN[C@@H]2CNCO3)c1, C14H22N4OS:

42
c1cncc(SCNC[C@@]23CCCN[C@@H]2CNCO3)c1 C14H22N4OS
H 2.3917 2.6577 1.7785
H -3.5038 -0.6341 -1.9437
H 1.8790 0.0285 0.6457
C -0.1595 -0.0356 3.8627
C 1.1891 -1.6507 2.7242
O 0.7414 -0.8599 -1.0422
H 0.6946 2.4069 -0.3267
H 0.0298 0.6812 -4.4456
H 1.9957 -2.0591 -2.0486
C -0.9211 0.3471 0.0945
C 1.2080 1.4802 -0.5961
C -0.9546 -2.2061 3.2614
H -0.2887 0.9406 4.3099
H -1.2923 1.3576 0.2930
H 1.3436 1.2661 -3.4417
C 0.1451 0.4372 -0.9929
C -2.6764 -0.0103 -1.6065
N -1.6459 -0.0309 -2.6361
C 1.0570 -0.3750 3.2743
H -0.7361 1.8741 -2.3129
H -2.8422 -0.5473 0.4719
S 2.3906 0.7871 3.1922
C 1.6576 -1.0299 -2.1254
H -3.0712 1.0039 -1.4327
C -1.1864 -0.9670 3.8507
H 0.7625 1.9846 1.9420
H 2.1285 -1.9445 2.2724
H -1.7385 -1.5606 -0.4649
N 2.0349 1.0211 0.5182
H 2.5103 -0.3576 -1.9944
H 0.3254 -1.4563 -3.5501
N 0.2092 -2.5575 2.7115
H -1.7381 -2.9521 3.2308
H -2.0395 0.2585 -3.5224
N 1.0823 -0.7957 -3.4170
H -0.4550 -0.0209 1.0087
C -2.0861 -0.5387 -0.3145
H -2.1476 -0.7447 4.2912
C 0.5235 0.5490 -3.4814
C 1.8150 1.7315 1.7619
C -0.4805 0.8018 -2.3545
H 1.8489 1.7195 -1.4455

Rotational constants (GHz): 0.509, 0.230, 0.194

CONC(=S)NCN, C3H9N3OS:

17
CONC(=S)NCN C3H9N3OS
H 0.7109 -0.6656 -2.6225
H 2.5433 0.5196 2.4626
N 0.0742 0.0322 -0.8006
S -2.4287 0.8803 -0.4210
N -1.0194 -1.7048 -2.1527
H -1.9288 -1.5257 -1.7462
H 1.2237 -0.6715 2.2737
H -0.8675 1.8354 1.5622
H -0.7919 0.2715 -2.6673
C -0.8339 0.6317 -0.0300
C 1.4665 0.3785 2.4317
H 1.0208 0.7197 3.3647
N -0.3882 1.0101 1.2264
H 1.0261 0.0528 -0.4725
O 1.0090 1.1692 1.3369
H -0.5734 -2.4365 -1.6175
C -0.2428 -0.4969 -2.1280

Rotational constants (GHz): 2.417, 1.094, 0.821